Calculated electron affinities of radicals (gas phase, 298.15 K, ±0.6 kcal/mol):

| radical | anion | electron affinity (kcal/mol) |
| --- | --- | --- |
| [CH2]C(=O)c1cccc(C(=O)OCC=C)c1 | C=CCOC(=O)c1cccc(C([CH2-])=O)c1 | 52.4 |